Conformers (calculated, gas phase, atoms numbered as in the SMILES, hydrogens last, ±0.4 kJ/mol)

C=CO[C@@H](F)C=C

{"conformer": "1", "shape": "C1-C2-O3-C4 -11°; C2-O3-C4-F5 74°; O3-C4-C6-C7 127°", "energy_above_the_lowest_kj_per_mol": 0.00}
{"conformer": "2", "shape": "C1-C2-O3-C4 -177°; C2-O3-C4-F5 71°; O3-C4-C6-C7 127°", "energy_above_the_lowest_kj_per_mol": 2.72}
{"conformer": "3", "shape": "C1-C2-O3-C4 -173°; C2-O3-C4-F5 71°; O3-C4-C6-C7 -127°", "energy_above_the_lowest_kj_per_mol": 3.79}
{"conformer": "4", "shape": "C1-C2-O3-C4 -177°; C2-O3-C4-F5 72°; O3-C4-C6-C7 11°", "energy_above_the_lowest_kj_per_mol": 3.95}
{"conformer": "5", "shape": "C1-C2-O3-C4 -174°; C2-O3-C4-F5 -59°; O3-C4-C6-C7 17°", "energy_above_the_lowest_kj_per_mol": 7.16}

C=CC/C=C\OP(=O)(O)O

{"conformer": "1", "shape": "C1-C2-C3-C4 126°; C2-C3-C4-C5 -105°; C4-C5-O6-P7 58°; C5-O6-P7-O8 -103°; O6-P7-O9-H18 142°", "energy_above_the_lowest_kj_per_mol": 0.00}
{"conformer": "2", "shape": "C1-C2-C3-C4 -117°; C2-C3-C4-C5 -118°; C4-C5-O6-P7 156°; C5-O6-P7-O8 40°; O6-P7-O9-H18 156°", "energy_above_the_lowest_kj_per_mol": 2.60}
{"conformer": "3", "shape": "C1-C2-C3-C4 -118°; C2-C3-C4-C5 -110°; C4-C5-O6-P7 -156°; C5-O6-P7-O8 -40°; O6-P7-O9-H18 -155°", "energy_above_the_lowest_kj_per_mol": 2.82}
{"conformer": "4", "shape": "C1-C2-C3-C4 -122°; C2-C3-C4-C5 116°; C4-C5-O6-P7 155°; C5-O6-P7-O8 40°; O6-P7-O9-H18 -94°", "energy_above_the_lowest_kj_per_mol": 4.61}
{"conformer": "5", "shape": "C1-C2-C3-C4 -121°; C2-C3-C4-C5 118°; C4-C5-O6-P7 176°; C5-O6-P7-O8 -178°; O6-P7-O9-H18 -100°", "energy_above_the_lowest_kj_per_mol": 9.28}

CC(=O)/C=C/OP(=O)(O)O

{"conformer": "1", "shape": "C1-C2-C4-C5 0°; C4-C5-O6-P7 169°; C5-O6-P7-O8 31°; O6-P7-O9-H16 -91°; O6-P7-O10-H17 155°", "energy_above_the_lowest_kj_per_mol": 0.00}
{"conformer": "2", "shape": "C1-C2-C4-C5 178°; C4-C5-O6-P7 -169°; C5-O6-P7-O8 -39°; O6-P7-O9-H16 -153°; O6-P7-O10-H17 95°", "energy_above_the_lowest_kj_per_mol": 2.19}
{"conformer": "3", "shape": "C1-C2-C4-C5 2°; C4-C5-O6-P7 -13°; C5-O6-P7-O8 57°; O6-P7-O9-H16 -107°; O6-P7-O10-H17 147°", "energy_above_the_lowest_kj_per_mol": 5.01}
{"conformer": "4", "shape": "C1-C2-C4-C5 -1°; C4-C5-O6-P7 176°; C5-O6-P7-O8 -179°; O6-P7-O9-H16 -100°; O6-P7-O10-H17 164°", "energy_above_the_lowest_kj_per_mol": 6.06}

CC(=O)/C=C\OP(=O)(O)O

{"conformer": "1", "shape": "C1-C2-C4-C5 152°; C4-C5-O6-P7 106°; C5-O6-P7-O8 47°; O6-P7-O9-H16 -106°; O6-P7-O10-H17 -6°; hydrogen bond O10-H···O3 1.69 Å", "energy_above_the_lowest_kj_per_mol": 0.00}
{"conformer": "2", "shape": "C1-C2-C4-C5 166°; C4-C5-O6-P7 -52°; C5-O6-P7-O8 -16°; O6-P7-O9-H16 107°; O6-P7-O10-H17 -61°; hydrogen bond O10-H···O3 1.80 Å", "energy_above_the_lowest_kj_per_mol": 3.19}
{"conformer": "3", "shape": "C1-C2-C4-C5 148°; C4-C5-O6-P7 101°; C5-O6-P7-O8 170°; O6-P7-O9-H16 -28°; O6-P7-O10-H17 111°; hydrogen bond O9-H···O3 1.68 Å", "energy_above_the_lowest_kj_per_mol": 4.66}
{"conformer": "4", "shape": "C1-C2-C4-C5 155°; C4-C5-O6-P7 104°; C5-O6-P7-O8 32°; O6-P7-O9-H16 17°; O6-P7-O10-H17 80°; hydrogen bond O9-H···O3 1.69 Å", "energy_above_the_lowest_kj_per_mol": 5.27}
{"conformer": "5", "shape": "C1-C2-C4-C5 165°; C4-C5-O6-P7 -54°; C5-O6-P7-O8 -14°; O6-P7-O9-H16 -75°; O6-P7-O10-H17 -62°; hydrogen bond O10-H···O3 1.80 Å", "energy_above_the_lowest_kj_per_mol": 5.75}

CC(=O)C/C=C/OP(=O)(O)O

{"conformer": "1", "shape": "C1-C2-C4-C5 169°; C2-C4-C5-C6 97°; C5-C6-O7-P8 42°; C6-O7-P8-O9 -81°; O7-P8-O10-H19 126°; hydrogen bond O11-H···O3 1.90 Å", "energy_above_the_lowest_kj_per_mol": 0.00}
{"conformer": "2", "shape": "C1-C2-C4-C5 -174°; C2-C4-C5-C6 125°; C5-C6-O7-P8 -162°; C6-O7-P8-O9 -36°; O7-P8-O10-H19 -153°", "energy_above_the_lowest_kj_per_mol": 12.72}
{"conformer": "3", "shape": "C1-C2-C4-C5 -174°; C2-C4-C5-C6 127°; C5-C6-O7-P8 154°; C6-O7-P8-O9 40°; O7-P8-O10-H19 -93°", "energy_above_the_lowest_kj_per_mol": 15.48}
{"conformer": "4", "shape": "C1-C2-C4-C5 -166°; C2-C4-C5-C6 129°; C5-C6-O7-P8 157°; C6-O7-P8-O9 42°; O7-P8-O10-H19 56°", "energy_above_the_lowest_kj_per_mol": 16.25}
{"conformer": "5", "shape": "C1-C2-C4-C5 85°; C2-C4-C5-C6 -113°; C5-C6-O7-P8 157°; C6-O7-P8-O9 40°; O7-P8-O10-H19 55°", "energy_above_the_lowest_kj_per_mol": 16.95}

CC(=O)C/C=C\OP(=O)(O)O

{"conformer": "1", "shape": "C1-C2-C4-C5 178°; C2-C4-C5-C6 91°; C5-C6-O7-P8 -64°; C6-O7-P8-O9 94°; O7-P8-O10-H19 -137°; hydrogen bond O11-H···O3 1.82 Å", "energy_above_the_lowest_kj_per_mol": 0.00}
{"conformer": "2", "shape": "C1-C2-C4-C5 -156°; C2-C4-C5-C6 -81°; C5-C6-O7-P8 126°; C6-O7-P8-O9 -175°; O7-P8-O10-H19 109°; hydrogen bond O11-H···O3 1.75 Å", "energy_above_the_lowest_kj_per_mol": 2.41}
{"conformer": "3", "shape": "C1-C2-C4-C5 151°; C2-C4-C5-C6 80°; C5-C6-O7-P8 -134°; C6-O7-P8-O9 -60°; O7-P8-O10-H19 110°; hydrogen bond O11-H···O3 1.75 Å", "energy_above_the_lowest_kj_per_mol": 2.48}
{"conformer": "4", "shape": "C1-C2-C4-C5 -103°; C2-C4-C5-C6 -94°; C5-C6-O7-P8 122°; C6-O7-P8-O9 30°; O7-P8-O10-H19 -104°; hydrogen bond O11-H···O3 1.73 Å", "energy_above_the_lowest_kj_per_mol": 4.13}
{"conformer": "5", "shape": "C1-C2-C4-C5 -92°; C2-C4-C5-C6 -97°; C5-C6-O7-P8 112°; C6-O7-P8-O9 23°; O7-P8-O10-H19 80°; hydrogen bond O11-H···O3 1.73 Å", "energy_above_the_lowest_kj_per_mol": 8.00}